**Enthalpies of isomers of C13H18N2O2, calculated (isolated molecules, 298.15 K, ±3 kJ/mol)**

isomer	ΔH relative to the lowest isomer listed (kJ/mol)
Cc1ccc(C[C@H]2CCNCO2)c(C(N)=O)c1	109
CC(C)(C)CC(=O)Nc1cccc(C(N)=O)c1	1
COc1ccc(CN(C)/C=C\NC(C)=O)cc1	220
CC(C)(C)/C=N/OC(=O)Cc1ccc(N)cc1	235
COC(=O)N1CCN(Cc2ccccc2)CC1	133
COc1ccc(/C=C/N(C)CNC(C)=O)cc1	199
CC(=O)NCC(=O)Nc1cccc(C(C)C)c1	17
CC(C)(C)CNC(=O)c1cccc(C(N)=O)c1	0
COCN(C)c1ccc(/C=C/[C@H]2O[C@H]2N)cc1	358
CN(C)[C@H]1[C@H](Cc2cccnc2)C[C@@H]1C(=O)O	194
CC(=O)[C@]1([C@@H](C)Oc2ccccn2)CCNC1	172
CC(=O)NCC(=O)N(C)CCc1ccccc1	58